Conformers, calculated (gas phase, atoms numbered as in the SMILES, hydrogens last, ±0.4 kJ/mol)

CC(=O)N/C(CO[C@@H]1CCOC[C@@]1(N)NO)=N/O

| conformer | shape | relative energy (kJ/mol) |
| --- | --- | --- |
| 1 | C1-C2-N4-C5 -178°; C2-N4-C5-C6 -36°; N4-C5-C6-O7 126°; C5-C6-O7-C8 -70°; C6-O7-C8-C9 -87°; O7 on C8 equatorial; N14 on C13 axial; N15 on C13 equatorial | 0.0 |
| 2 | C1-C2-N4-C5 -172°; C2-N4-C5-C6 38°; N4-C5-C6-O7 36°; C5-C6-O7-C8 177°; C6-O7-C8-C9 -104°; O7 on C8 equatorial; N14 on C13 axial; N15 on C13 equatorial; hydrogen bond N15-H···O3 2.05 Å | 1.3 |
| 3 | C1-C2-N4-C5 177°; C2-N4-C5-C6 31°; N4-C5-C6-O7 49°; C5-C6-O7-C8 171°; C6-O7-C8-C9 -93°; O7 on C8 axial; N14 on C13 equatorial; N15 on C13 axial; hydrogen bond N14-H···O3 2.28 Å | 2.6 |
| 4 | C1-C2-N4-C5 -179°; C2-N4-C5-C6 -168°; N4-C5-C6-O7 -16°; C5-C6-O7-C8 -90°; C6-O7-C8-C9 -88°; O7 on C8 axial; N14 on C13 equatorial; N15 on C13 axial; hydrogen bond N4-H···N14 2.17 Å | 2.9 |
| 5 | C1-C2-N4-C5 -178°; C2-N4-C5-C6 164°; N4-C5-C6-O7 -68°; C5-C6-O7-C8 137°; C6-O7-C8-C9 38°; O7 on C8 equatorial; N14 on C13 axial; N15 on C13 equatorial; hydrogen bond N4-H···N14 2.04 Å | 10.9 |

CC(=O)N/C(CO[C@@H]1CCOC[C@]1(N)NO)=N\O

| conformer | shape | relative energy (kJ/mol) |
| --- | --- | --- |
| 1 | C1-C2-N4-C5 10°; C2-N4-C5-C6 125°; N4-C5-C6-O7 49°; C5-C6-O7-C8 -128°; C6-O7-C8-C9 -158°; O7 on C8 equatorial; N14 on C13 equatorial; N15 on C13 axial; hydrogen bond O16-H···O3 1.88 Å | 0.0 |
| 2 | C1-C2-N4-C5 179°; C2-N4-C5-C6 15°; N4-C5-C6-O7 65°; C5-C6-O7-C8 -153°; C6-O7-C8-C9 -64°; O7 on C8 equatorial; N14 on C13 equatorial; N15 on C13 axial; hydrogen bond O16-H···O7 1.89 Å | 8.7 |
| 3 | C1-C2-N4-C5 163°; C2-N4-C5-C6 6°; N4-C5-C6-O7 -66°; C5-C6-O7-C8 -71°; C6-O7-C8-C9 -135°; hydrogen bond O16-H···O3 2.24 Å | 18.4 |
| 4 | C1-C2-N4-C5 178°; C2-N4-C5-C6 5°; N4-C5-C6-O7 177°; C5-C6-O7-C8 154°; C6-O7-C8-C9 -148°; O7 on C8 equatorial; N14 on C13 equatorial; N15 on C13 axial; hydrogen bond O16-H···O7 1.92 Å | 26.7 |
| 5 | C1-C2-N4-C5 -178°; C2-N4-C5-C6 3°; N4-C5-C6-O7 177°; C5-C6-O7-C8 127°; C6-O7-C8-C9 41°; O7 on C8 equatorial; N14 on C13 equatorial; N15 on C13 axial | 29.3 |

CC(=O)N[C@@H](Cc1ccncc1)c1ncns1

| conformer | shape | relative energy (kJ/mol) |
| --- | --- | --- |
| 1 | C1-C2-N4-C5 178°; C2-N4-C5-C6 79°; N4-C5-C6-C7 -169°; C5-C6-C7-C8 -110°; N4-C5-C13-N14 -27° | 0.0 |
| 2 | C1-C2-N4-C5 -178°; C2-N4-C5-C6 79°; N4-C5-C6-C7 -174°; C5-C6-C7-C8 -104°; N4-C5-C13-N14 -37° | 0.0 |
| 3 | C1-C2-N4-C5 -180°; C2-N4-C5-C6 74°; N4-C5-C6-C7 59°; C5-C6-C7-C8 89°; N4-C5-C13-N14 -17° | 1.1 |
| 4 | C1-C2-N4-C5 180°; C2-N4-C5-C6 74°; N4-C5-C6-C7 60°; C5-C6-C7-C8 91°; N4-C5-C13-N14 -15° | 1.1 |
| 5 | C1-C2-N4-C5 -178°; C2-N4-C5-C6 128°; N4-C5-C6-C7 55°; C5-C6-C7-C8 84°; N4-C5-C13-N14 -173° | 2.1 |

CC(=O)N[C@@H](Cc1cnc[nH]1)[C@@H]1CCCCO1

| conformer | shape | relative energy (kJ/mol) |
| --- | --- | --- |
| 1 | C1-C2-N4-C5 177°; C2-N4-C5-C6 109°; N4-C5-C6-C7 -54°; C5-C6-C7-C8 155°; N4-C5-C12-C13 68°; C5 on C12 equatorial; hydrogen bond N11-H···O3 1.97 Å | 0.0 |
| 2 | C1-C2-N4-C5 178°; C2-N4-C5-C6 109°; N4-C5-C6-C7 -54°; C5-C6-C7-C8 155°; N4-C5-C12-C13 69°; hydrogen bond N11-H···O3 1.97 Å | 21.4 |
| 3 | C1-C2-N4-C5 173°; C2-N4-C5-C6 70°; N4-C5-C6-C7 -127°; C5-C6-C7-C8 -113°; N4-C5-C12-C13 171°; hydrogen bond N11-H···O3 2.00 Å | 23.8 |
| 4 | C1-C2-N4-C5 177°; C2-N4-C5-C6 110°; N4-C5-C6-C7 -54°; C5-C6-C7-C8 155°; N4-C5-C12-C13 63°; hydrogen bond N11-H···O3 1.99 Å | 24.4 |
| 5 | C1-C2-N4-C5 171°; C2-N4-C5-C6 71°; N4-C5-C6-C7 -126°; C5-C6-C7-C8 -115°; N4-C5-C12-C13 167°; hydrogen bond N11-H···O3 1.97 Å | 27.4 |